**Enthalpies of homolysis, computed (isolated molecules, 298.15 K, ±0.5 kcal/mol)**

Nc1cccc(CCBr)c1

bond,radicals formed,enthalpy of homolysis (kcal/mol)
C-Br,[CH2]Cc1cccc(N)c1 + [Br] (bromine atom),72.0
C-C,[CH2]c1cccc(N)c1 + [CH2]Br,78.3
C-H,Nc1cccc([CH]CBr)c1 + [H] (hydrogen atom),86.7
N-H,[NH]c1cccc(CCBr)c1 + [H] (hydrogen atom),91.4
C-H,Nc1cccc(C[CH]Br)c1 + [H] (hydrogen atom),99.3
C-C,Nc1c[c]ccc1 + [CH2]CBr,100.9
C-N,[NH2] (amino radical) + BrCCc1c[c]ccc1,104.3
C-H,Nc1c[c]cc(CCBr)c1 + [H] (hydrogen atom),112.5
C-H,Nc1[c]c(CCBr)ccc1 + [H] (hydrogen atom),113.3
C-H,Nc1[c]ccc(CCBr)c1 + [H] (hydrogen atom),113.5
C-H,Nc1cc[c]c(CCBr)c1 + [H] (hydrogen atom),113.8

Nc1cccc(CCC(F)(F)F)c1

bond,radicals formed,enthalpy of homolysis (kcal/mol)
C-C,[CH2]c1cccc(N)c1 + [CH2]C(F)(F)F,81.3
C-H,Nc1cccc([CH]CC(F)(F)F)c1 + [H] (hydrogen atom),89.2
N-H,[NH]c1cccc(CCC(F)(F)F)c1 + [H] (hydrogen atom),91.5
C-C,[CH2]Cc1cccc(N)c1 + F[C](F)F,102.2
C-H,Nc1cccc(C[CH]C(F)(F)F)c1 + [H] (hydrogen atom),102.4
C-C,Nc1c[c]ccc1 + [CH2]CC(F)(F)F,103.6
C-N,[NH2] (amino radical) + FC(F)(F)CCc1c[c]ccc1,104.4
C-H,Nc1c[c]cc(CCC(F)(F)F)c1 + [H] (hydrogen atom),112.5
C-H,Nc1[c]c(CCC(F)(F)F)ccc1 + [H] (hydrogen atom),113.3
C-H,Nc1[c]ccc(CCC(F)(F)F)c1 + [H] (hydrogen atom),113.6
C-H,Nc1cc[c]c(CCC(F)(F)F)c1 + [H] (hydrogen atom),113.8
C-F,Nc1cccc(CC[C](F)F)c1 + [F] (fluorine atom),127.7

Nc1cccc(CCC2CC2)c1

bond,radicals formed,enthalpy of homolysis (kcal/mol)
C-C,[CH2]c1cccc(N)c1 + [CH2]C1CC1,74.9
C-H,Nc1cccc([CH]CC2CC2)c1 + [H] (hydrogen atom),88.8
N-H,[NH]c1cccc(CCC2CC2)c1 + [H] (hydrogen atom),90.6
C-H,Nc1cccc(C[CH]C2CC2)c1 + [H] (hydrogen atom),97.6
C-C,[CH2]Cc1cccc(N)c1 + [CH]1CC1,99.1
C-C,Nc1c[c]ccc1 + [CH2]CC1CC1,102.9
C-N,[NH2] (amino radical) + [c]1cccc(CCC2CC2)c1,103.9
C-H,Nc1cccc(CC[C]2CC2)c1 + [H] (hydrogen atom),106.2
C-H,Nc1cccc(CCC2[CH]C2)c1 + [H] (hydrogen atom),108.6
C-H,Nc1c[c]cc(CCC2CC2)c1 + [H] (hydrogen atom),112.3
C-H,Nc1[c]c(CCC2CC2)ccc1 + [H] (hydrogen atom),113.0
C-H,Nc1[c]ccc(CCC2CC2)c1 + [H] (hydrogen atom),113.4
C-H,Nc1cc[c]c(CCC2CC2)c1 + [H] (hydrogen atom),113.4

Nc1cccc(CCC=O)c1

bond,radicals formed,enthalpy of homolysis (kcal/mol)
C-C,[CH2]c1cccc(N)c1 + [CH2]C=O,71.0
C-C,[CH2]Cc1cccc(N)c1 + [CH]=O (formyl radical),84.3
C-H,Nc1cccc([CH]CC=O)c1 + [H] (hydrogen atom),87.9
C-H,Nc1cccc(CC[C]=O)c1 + [H] (hydrogen atom),88.9
C-H,Nc1cccc(C[CH]C=O)c1 + [H] (hydrogen atom),90.2
N-H,[NH]c1cccc(CCC=O)c1 + [H] (hydrogen atom),90.9
C-C,Nc1c[c]ccc1 + [CH2]CC=O,102.5
C-N,[NH2] (amino radical) + O=CCCc1c[c]ccc1,104.1
C-H,Nc1c[c]cc(CCC=O)c1 + [H] (hydrogen atom),112.3
C-H,Nc1[c]c(CCC=O)ccc1 + [H] (hydrogen atom),113.1
C-H,Nc1cc[c]c(CCC=O)c1 + [H] (hydrogen atom),113.3
C-H,Nc1[c]ccc(CCC=O)c1 + [H] (hydrogen atom),113.4

Nc1cccc(CCCO)c1

bond,radicals formed,enthalpy of homolysis (kcal/mol)
C-C,[CH2]c1cccc(N)c1 + [CH2]CO,78.3
C-C,[CH2]Cc1cccc(N)c1 + [CH2]O,87.6
C-H,Nc1cccc([CH]CCO)c1 + [H] (hydrogen atom),88.4
N-H,[NH]c1cccc(CCCO)c1 + [H] (hydrogen atom),90.7
C-H,Nc1cccc(CC[CH]O)c1 + [H] (hydrogen atom),94.6
C-O,[CH2]CCc1cccc(N)c1 + [OH] (hydroxyl radical),94.9
C-H,Nc1cccc(C[CH]CO)c1 + [H] (hydrogen atom),100.0
C-C,Nc1c[c]ccc1 + [CH2]CCO,103.5
C-N,[NH2] (amino radical) + OCCCc1c[c]ccc1,104.0
O-H,Nc1cccc(CCC[O])c1 + [H] (hydrogen atom),104.8
C-H,Nc1c[c]cc(CCCO)c1 + [H] (hydrogen atom),112.2
C-H,Nc1[c]c(CCCO)ccc1 + [H] (hydrogen atom),113.2
C-H,Nc1[c]ccc(CCCO)c1 + [H] (hydrogen atom),113.4
C-H,Nc1cc[c]c(CCCO)c1 + [H] (hydrogen atom),113.4

Nc1cccc(CCCc2ccccc2)c1

bond,radicals formed,enthalpy of homolysis (kcal/mol)
C-C,[CH2]Cc1cccc(N)c1 + [CH2]c1ccccc1 (benzyl radical),78.8
C-C,[CH2]c1cccc(N)c1 + [CH2]Cc1ccccc1,78.9
C-H,Nc1cccc([CH]CCc2ccccc2)c1 + [H] (hydrogen atom),88.8
C-H,Nc1cccc(CC[CH]c2ccccc2)c1 + [H] (hydrogen atom),88.9
N-H,[NH]c1cccc(CCCc2ccccc2)c1 + [H] (hydrogen atom),90.7
C-H,Nc1cccc(C[CH]Cc2ccccc2)c1 + [H] (hydrogen atom),99.2
C-C,Nc1c[c]ccc1 + [CH2]CCc1ccccc1,103.7
C-C,[CH2]CCc1cccc(N)c1 + [c]1ccccc1 (phenyl radical),103.7
C-N,[NH2] (amino radical) + [c]1cccc(CCCc2ccccc2)c1,104.1
C-H,Nc1cccc(CCCc2[c]cccc2)c1 + [H] (hydrogen atom),112.0
C-H,Nc1c[c]cc(CCCc2ccccc2)c1 + [H] (hydrogen atom),112.2
C-H,Nc1cccc(CCCc2c[c]ccc2)c1 + [H] (hydrogen atom),112.3
C-H,Nc1cccc(CCCc2cc[c]cc2)c1 + [H] (hydrogen atom),112.8
C-H,Nc1[c]c(CCCc2ccccc2)ccc1 + [H] (hydrogen atom),113.0
C-H,Nc1cc[c]c(CCCc2ccccc2)c1 + [H] (hydrogen atom),113.2
C-H,Nc1[c]ccc(CCCc2ccccc2)c1 + [H] (hydrogen atom),113.4

Nc1cccc(CCCl)c1

bond,radicals formed,enthalpy of homolysis (kcal/mol)
C-C,[CH2]c1cccc(N)c1 + [CH2]Cl,77.0
C-Cl,[CH2]Cc1cccc(N)c1 + [Cl] (chlorine atom),85.6
C-H,Nc1cccc([CH]CCl)c1 + [H] (hydrogen atom),88.6
N-H,[NH]c1cccc(CCCl)c1 + [H] (hydrogen atom),91.3
C-H,Nc1cccc(C[CH]Cl)c1 + [H] (hydrogen atom),98.2
C-C,Nc1c[c]ccc1 + [CH2]CCl,102.7
C-N,[NH2] (amino radical) + ClCCc1c[c]ccc1,104.3
C-H,Nc1c[c]cc(CCCl)c1 + [H] (hydrogen atom),112.5
C-H,Nc1[c]c(CCCl)ccc1 + [H] (hydrogen atom),113.3
C-H,Nc1[c]ccc(CCCl)c1 + [H] (hydrogen atom),113.5
C-H,Nc1cc[c]c(CCCl)c1 + [H] (hydrogen atom),113.7

Nc1cccc(CCS)c1

bond,radicals formed,enthalpy of homolysis (kcal/mol)
C-C,[CH2]c1cccc(N)c1 + [CH2]S,72.3
C-S,[CH2]Cc1cccc(N)c1 + [SH] (sulfanyl radical),76.1
S-H,Nc1cccc(CC[S])c1 + [H] (hydrogen atom),87.7
C-H,Nc1cccc([CH]CS)c1 + [H] (hydrogen atom),88.0
N-H,[NH]c1cccc(CCS)c1 + [H] (hydrogen atom),91.1
C-H,Nc1cccc(C[CH]S)c1 + [H] (hydrogen atom),93.9
C-C,Nc1c[c]ccc1 + [CH2]CS,102.6
C-N,[NH2] (amino radical) + SCCc1c[c]ccc1,104.2
C-H,Nc1c[c]cc(CCS)c1 + [H] (hydrogen atom),112.4
C-H,Nc1[c]c(CCS)ccc1 + [H] (hydrogen atom),113.2
C-H,Nc1[c]ccc(CCS)c1 + [H] (hydrogen atom),113.5
C-H,Nc1cc[c]c(CCS)c1 + [H] (hydrogen atom),113.5